# Electron affinities of radicals, calculated (isolated molecules, 298.15 K, ±0.4 kcal/mol)

radical	anion	electron affinity (kcal/mol)
COC(=O)[C]1C=C1	COC(=O)[C-]1C=C1	17.5
COC1=C[C]1C(N)=O	COC1=C[C-]1C(N)=O	19.3
CCC1C=C1C[NH]	CCC1C=C1C[NH-]	23.6
COCC1=CC1[NH]	COCC1=CC1[NH-]	25.6
COC1=CC1C([NH])=O	COC1=CC1C([NH-])=O	62.2